Calculated effects of one substituent (gas phase)

**Length of the C-C bond**

substituent	molecule	length of the C-C bond (Å)
carbamoyl	NC(=O)COC(=S)CBr	1.497
4-cyanophenyl	N#Cc1ccc(COC(=S)CBr)cc1	1.497
4-nitrophenyl	O=[N+]([O-])c1ccc(COC(=S)CBr)cc1	1.497
dihydroxyboryl	OB(O)COC(=S)CBr	1.497
H	COC(=S)CBr	1.498
methyl	CCOC(=S)CBr	1.498
hydroxymethyl	OCCOC(=S)CBr	1.498

**Length of the N:O bond**

substituent	molecule	length of the N:O bond (Å)
methoxycarbonyl	COC(=O)c1cc(Cl)no1	1.385
H	Clc1ccon1	1.390
dimethylphosphino	CP(C)c1cc(Cl)no1	1.391
nitro	O=[N+]([O-])c1cc(Cl)no1	1.391
vinyl	C=Cc1cc(Cl)no1	1.392
ethyl	CCc1cc(Cl)no1	1.394
bromo	Clc1cc(Br)on1	1.399
acetoxy	CC(=O)Oc1cc(Cl)no1	1.402

substituent	molecule	length of the N:O bond (Å)
carboxy	O=C(O)c1cc(CO)no1	1.383
methoxycarbonyl	COC(=O)c1cc(CO)no1	1.385
4-methylphenyl	Cc1ccc(-c2cc(CO)no2)cc1	1.392
cyclopropyl	OCc1cc(C2CC2)on1	1.394
chloro	OCc1cc(Cl)on1	1.398
methylthio	CSc1cc(CO)no1	1.401
trifluoromethoxy	OCc1cc(OC(F)(F)F)on1	1.404
hydroxy	OCc1cc(O)on1	1.407